Computed bond lengths and angles (isolated molecules, atoms numbered as in the SMILES, hydrogens last):

COC(=O)CC(=O)C[C@H](O)C(=O)O:

bond	length (Å)
C1-O2	1.437
O2-C3	1.335
C3=O4	1.204
C3-C5	1.511
C5-C6	1.512
C6=O7	1.214
C6-C8	1.507
C8-C9	1.518
C9-O10	1.416
C9-C11	1.523
C11=O12	1.199
C11-O13	1.335
C1-H14	1.086
C1-H15	1.083
C1-H16	1.086
C5-H17	1.091
C5-H18	1.088
C8-H19	1.095
C8-H20	1.089
C9-H21	1.095
O10-H22	0.965
O13-H23	0.969

angle	value (degrees)
C1-O2-C3	114.4
O2-C3-O4	124.4
O2-C3-C5	111.1
O4-C3-C5	124.5
C3-C5-C6	109.5
C5-C6-O7	120.5
C5-C6-C8	117.2
O7-C6-C8	122.3
C6-C8-C9	111.8
C8-C9-O10	112.4
C8-C9-C11	110.4
O10-C9-C11	107.9
C9-C11-O12	122.4
C9-C11-O13	114.9

C[C@H]1[C@H](/C=N/O)[C@@H](C)[C@@H]1[N+](=O)[O-]:

bond	length (Å)
C1-C2	1.509
C2-C3	1.555
C3-C4	1.480
C4=N5	1.274
N5-O6	1.401
C3-C7	1.554
C7-C8	1.509
C7-C9	1.529
C9-N10	1.487
N10=O11	1.222
N10-O12	1.221
C9-C2	1.531
C1-H13	1.089
C1-H14	1.091
C1-H15	1.090
C2-H16	1.092
C3-H17	1.091
C4-H18	1.089
O6-H19	0.959
C7-H20	1.092
C8-H21	1.091
C8-H22	1.089
C8-H23	1.090
C9-H24	1.091

angle	value (degrees)
C1-C2-C3	119.1
C1-C2-C9	119.6
C3-C2-C9	86.6
C2-C3-C4	118.0
C2-C3-C7	88.6
C4-C3-C7	118.0
C3-C4-N5	119.7
C4-N5-O6	110.6
C3-C7-C8	119.2
C3-C7-C9	86.7
C8-C7-C9	119.6
C7-C9-N10	117.6
C7-C9-C2	90.4
N10-C9-C2	117.4

C[C@H]1[C@H](/C=N\O)[C@@H](C)[C@H]1[N+](=O)[O-]:

bond	length (Å)
C1-C2	1.512
C2-C3	1.545
C3-C4	1.487
C4=N5	1.277
N5-O6	1.404
C3-C7	1.556
C7-C8	1.511
C7-C9	1.551
C9-N10	1.489
N10=O11	1.222
N10-O12	1.224
C9-C2	1.550
C1-H13	1.088
C1-H14	1.090
C1-H15	1.090
C2-H16	1.093
C3-H17	1.088
C4-H18	1.085
O6-H19	0.960
C7-H20	1.092
C8-H21	1.088
C8-H22	1.090
C8-H23	1.089
C9-H24	1.083

angle	value (degrees)
C1-C2-C3	120.0
C1-C2-C9	121.1
C3-C2-C9	89.4
C2-C3-C4	117.4
C2-C3-C7	88.2
C4-C3-C7	117.6
C3-C4-N5	126.8
C4-N5-O6	110.9
C3-C7-C8	119.7
C3-C7-C9	89.0
C8-C7-C9	121.2
C7-C9-N10	113.2
C7-C9-C2	88.2
N10-C9-C2	113.2

C[C@H]1[C@@H](/C=N/O)[C@H](C)[C@H]1[N+](=O)[O-]:

bond	length (Å)
C1-C2	1.516
C2-C3	1.566
C3-C4	1.485
C4=N5	1.273
N5-O6	1.401
C3-C7	1.546
C7-C8	1.510
C7-C9	1.526
C9-N10	1.489
N10=O11	1.223
N10-O12	1.220
C9-C2	1.544
C1-H13	1.089
C1-H14	1.090
C1-H15	1.089
C2-H16	1.087
C3-H17	1.093
C4-H18	1.088
O6-H19	0.960
C7-H20	1.088
C8-H21	1.091
C8-H22	1.089
C8-H23	1.089
C9-H24	1.088

angle	value (degrees)
C1-C2-C3	114.4
C1-C2-C9	113.9
C3-C2-C9	85.7
C2-C3-C4	118.5
C2-C3-C7	89.1
C4-C3-C7	119.2
C3-C4-N5	119.8
C4-N5-O6	110.7
C3-C7-C8	119.3
C3-C7-C9	87.0
C8-C7-C9	119.1
C7-C9-N10	118.6
C7-C9-C2	90.6
N10-C9-C2	115.8

Cc1c(S(=O)(=O)c2c[nH]nc2[N+](=O)[O-])n[nH]c1O:

bond	length (Å)
C1-C2	1.492
C2:C3	1.415
C3-S4	1.747
S4=O5	1.427
S4=O6	1.429
S4-C7	1.752
C7:C8	1.377
C8:N9	1.347
N9:N10	1.338
N10:C11	1.318
C11-N12	1.448
N12=O13	1.225
N12-O14	1.215
C3:N15	1.327
N15:N16	1.342
N16:C17	1.349
C17-O18	1.346
C17:C2	1.377
C11:C7	1.410
C1-H19	1.087
C1-H20	1.087
C1-H21	1.092
C8-H22	1.075
N9-H23	1.004
N16-H24	1.004
O18-H25	0.960

angle	value (degrees)
C1-C2-C3	130.7
C1-C2-C17	127.6
C3-C2-C17	101.7
C2-C3-S4	127.4
C2-C3-N15	114.1
S4-C3-N15	118.6
C3-S4-O5	107.4
C3-S4-O6	109.5
C3-S4-C7	104.4
O5-S4-O6	120.7
O5-S4-C7	109.4
O6-S4-C7	104.4
S4-C7-C8	122.1
S4-C7-C11	134.4

CCO[C@]12CS[C@]13C[C@H](Cl)C[C@H]3C[C@H](C(C)=O)O2:

bond	length (Å)
C1-C2	1.508
C2-O3	1.428
O3-C4	1.377
C4-C5	1.544
C5-S6	1.831
S6-C7	1.854
C7-C8	1.524
C8-C9	1.546
C9-Cl10	1.798
C9-C11	1.538
C11-C12	1.521
C12-C13	1.517
C13-C14	1.540
C14-C15	1.524
C15-C16	1.503
C15=O17	1.210
C14-O18	1.426
C7-C4	1.538
O18-C4	1.418
C12-C7	1.521
C1-H19	1.088
C1-H20	1.088
C1-H21	1.089
C2-H22	1.090
C2-H23	1.094
C5-H24	1.088
C5-H25	1.087
C8-H26	1.087
C8-H27	1.089
C9-H28	1.085
C11-H29	1.094
C11-H30	1.087
C12-H31	1.096
C13-H32	1.089
C13-H33	1.089
C14-H34	1.097
C16-H35	1.089
C16-H36	1.090
C16-H37	1.085

angle	value (degrees)
C1-C2-O3	107.3
C2-O3-C4	114.5
O3-C4-C5	115.8
O3-C4-C7	111.7
O3-C4-O18	107.4
C5-C4-C7	98.0
C5-C4-O18	113.0
C7-C4-O18	110.6
C4-C5-S6	91.4
C5-S6-C7	78.3
S6-C7-C8	114.6
S6-C7-C4	90.7
S6-C7-C12	115.8
C8-C7-C4	120.6